## Calculated bond strengths (isolated molecules, 298.15 K, some bonds left out, ±0.03 eV)

### CC(C)c1nnc(C(=O)OC23CCCCCC2CCCN3)s1

bond	radicals formed	bond dissociation enthalpy (eV)
C-C	[CH3] (methyl radical) + C[CH]c1nnc(C(=O)OC23CCCCCC2CCCN3)s1	3.332
C-O	CC(C)c1nnc(C([O])=O)s1 + C1CC[C]2NCCCC2CC1	3.886
C-H	CC(C)c1nnc(C(=O)OC23CCCCC[C]2CCCN3)s1 + [H] (hydrogen atom)	4.105
C-H	CC(C)c1nnc(C(=O)OC23CCCCCC2CC[CH]N3)s1 + [H] (hydrogen atom)	4.131
C-H	CC(C)c1nnc(C(=O)OC23CC[CH]CCC2CCCN3)s1 + [H] (hydrogen atom)	4.140
C-H	CC(C)c1nnc(C(=O)OC23CCC[CH]CC2CCCN3)s1 + [H] (hydrogen atom)	4.146
C-H	CC(C)c1nnc(C(=O)OC23C[CH]CCCC2CCCN3)s1 + [H] (hydrogen atom)	4.164
C-H	CC(C)c1nnc(C(=O)OC23CCCC[CH]C2CCCN3)s1 + [H] (hydrogen atom)	4.217
C-H	CC(C)c1nnc(C(=O)OC23[CH]CCCCC2CCCN3)s1 + [H] (hydrogen atom)	4.298
C-H	CC(C)c1nnc(C(=O)OC23CCCCCC2[CH]CCN3)s1 + [H] (hydrogen atom)	4.332
C-H	CC(C)c1nnc(C(=O)OC23CCCCCC2C[CH]CN3)s1 + [H] (hydrogen atom)	4.341
N-H	CC(C)c1nnc(C(=O)OC23CCCCCC2CCC[N]3)s1 + [H] (hydrogen atom)	4.377
C-H	[CH2]C(C)c1nnc(C(=O)OC23CCCCCC2CCCN3)s1 + [H] (hydrogen atom)	4.386
C-O	CC(C)c1nnc([C]=O)s1 + [O]C12CCCCCC1CCCN2	4.399
C-C	CC(C)c1nn[c]s1 + O=[C]OC12CCCCCC1CCCN2	4.413
C-C	C[CH]C (isopropyl radical) + O=C(OC12CCCCCC1CCCN2)c1nn[c]s1	4.579

### CC(C)c1nnc(CC(=O)NC#COCC=NO)n1C(C)C

bond	radicals formed	bond dissociation enthalpy (eV)
C-O	CC(C)c1nnc(CC(=O)NC#C[O])n1C(C)C + [CH2]C=NO	1.051
N-O	CC(C)c1nnc(CC(=O)NC#COCC=[N])n1C(C)C + [OH] (hydroxyl radical)	2.671
C-C	[CH3] (methyl radical) + C[CH]c1nnc(CC(=O)NC#COCC=NO)n1C(C)C	3.348
C-N	CC(C)c1nnc(C[C]=O)n1C(C)C + [NH]C#COCC=NO	3.553
O-H	CC(C)c1nnc(CC(=O)NC#COCC=N[O])n1C(C)C + [H] (hydrogen atom)	3.569
C-C	[CH2]c1nnc(C(C)C)n1C(C)C + O=[C]NC#COCC=NO	3.587
C-N	CC(C)C1=NN=C(CC(=O)NC#COCC=NO)[N]1 + C[CH]C (isopropyl radical)	3.618
C-H	CC(C)c1nnc(CC(=O)NC#CO[CH]C=NO)n1C(C)C + [H] (hydrogen atom)	3.724
C-C	C[CH]n1c(CC(=O)NC#COCC=NO)nnc1C(C)C + [CH3] (methyl radical)	3.762
C-H	CC(C)c1nnc([CH]C(=O)NC#COCC=NO)n1C(C)C + [H] (hydrogen atom)	3.803
N-H	CC(C)c1nnc(CC(=O)[N]C#COCC=NO)n1C(C)C + [H] (hydrogen atom)	3.895
C-H	C[C](C)n1c(CC(=O)NC#COCC=NO)nnc1C(C)C + [H] (hydrogen atom)	4.052
C-C	[CH2]OC#CNC(=O)Cc1nnc(C(C)C)n1C(C)C + [CH]=NO	4.192
C-H	[CH2]C(C)n1c(CC(=O)NC#COCC=NO)nnc1C(C)C + [H] (hydrogen atom)	4.388
C-O	[C]#CNC(=O)Cc1nnc(C(C)C)n1C(C)C + [O]CC=NO	4.463
C-C	C[CH]C (isopropyl radical) + CC(C)n1[c]nnc1CC(=O)NC#COCC=NO	4.661
C-H	CC(C)c1nnc(CC(=O)NC#COC[C]=NO)n1C(C)C + [H] (hydrogen atom)	4.666
C-C	CC(C)c1nn[c]n1C(C)C + [CH2]C(=O)NC#COCC=NO	4.678
C-N	CC(C)c1nnc(CC([NH])=O)n1C(C)C + [C]#COCC=NO	5.227